**Calculated bonds broken and formed (isolated molecules, 298.15 K, bond dissociation enthalpies in kJ/mol, ±2 kJ/mol)**

BrCC=CC1CCC1 + ClCl (chlorine) → ClC1CC(C=CCBr)C1 + Cl (hydrogen chloride)
Broken: C-H in BrCC=CC1CCC1 420, Cl-Cl in ClCl (chlorine) 242
Formed: C-Cl in ClC1CC(C=CCBr)C1 365, H-Cl in Cl (hydrogen chloride) 431
ΔH = 662 - 796 = -134 kJ/mol